# Computed dissociation curves (isolated molecules, molecules kept rigid in the shapes that they have in contact, zero with the same shapes far apart, ±0.1 kcal/mol)

## methylphosphine (CP) and neopentane (CC(C)(C)C), P···C

| distance (Å) | energy (kcal/mol) |
| --- | --- |
| 3.80 | -1.0 |
| 4.00 | -1.6 |
| 4.20 | -1.8 |
| 4.40 | -1.7 |
| 4.60 | -1.5 |
| 4.90 | -1.2 |
| 5.20 | -0.9 |
| 5.70 | -0.5 |
| 6.20 | -0.3 |
| 7.20 | -0.1 |
| 8.20 | -0.1 |
| 10.20 | 0.0 |

## CC=C=CCCl and methylamine (CN), Cl···N

| distance (Å) | energy (kcal/mol) |
| --- | --- |
| 3.02 | -2.4 |
| 3.22 | -3.9 |
| 3.42 | -4.3 |
| 3.62 | -4.1 |
| 3.82 | -3.7 |
| 4.12 | -2.9 |
| 4.42 | -2.2 |
| 4.92 | -1.4 |
| 5.42 | -0.9 |
| 6.42 | -0.4 |
| 7.42 | -0.2 |
| 9.42 | -0.1 |